**Computed tautomeric equilibria (isolated molecules, 298.15 K, ±0.02 eV)**

tautomer A	tautomer B	ΔH (A to B) (eV)	ΔG (A to B) (eV)
O=C(C=CS)OCC(F)(F)F	O=C(CC=S)OCC(F)(F)F	0.288	0.253
O=C(C=CS)OCC(F)(F)F	OC(=CC=S)OCC(F)(F)F	0.447	0.479
O=C(C=CS)OCC1CO1	OC(=CC=S)OCC1CO1	0.380	0.403
O=C(C=CS)OCC1CO1	O=C(CC=S)OCC1CO1	0.266	0.233
O=C(C=C[N+](=O)[O-])OC[SiH3]	O=C(C=C=[N+]([O-])O)OC[SiH3]	1.617	1.602
O=C(C=Cc1ccc(Cl)cc1)OC[N+](=O)[O-]	O=C(C=Cc1ccc(Cl)cc1)OC=[N+]([O-])O	0.698	0.670
O=C(O)CCOC(=O)C=CS	O=C(C=CS)OCC=C(O)O	0.779	0.827
O=C(O)CCOC(=O)C=CS	O=C(CC=S)OCC=C(O)O	1.034	1.051
O=C(O)CCOC(=O)C=CS	OC(O)=CCOC(O)=CC=S	1.423	1.439
O=C(O)CCOC(=O)C=CS	O=C(O)CCOC(O)=CC=S	0.404	0.437
O=C(O)COC(=O)C=CS	O=C(C=CS)OC=C(O)O	1.073	1.084
O=C(O)COC(=O)C=CS	O=C(O)COC(=O)CC=S	0.250	0.216
O=C(O)COC(=O)C=CS	O=C(O)COC(O)=CC=S	0.410	0.438
O=C(O)COC(=O)C=CS	OC(O)=COC(O)=CC=S	1.506	1.491
C#CCC=CC=C=O	C#CCC=CC#CO	1.352	1.304
C=C(C)C=CC=C=O	C=C(C)C=CC#CO	1.357	1.301
C=CCC=CC=C=O	C=CCC=CC#CO	1.333	1.283
CC(=O)C=CC=C=O	C=C(O)C=CC#CO	1.863	1.846
CC(=O)C=CC=C=O	C=C(O)C=CC=C=O	0.499	0.513
CC(=O)C=CC=C=O	CC(=O)C=CC#CO	1.437	1.394
CC(=O)CC=CC=C=O	CC(O)=CC=CC#CO	1.571	1.519
CC(=O)CC=CC=C=O	CC(O)=CC=CC=C=O	0.250	0.249
CC(=O)CC=CC=C=O	C=C(O)CC=CC=C=O	0.527	0.534
CC(=O)CC=CC=C=O	CC(=O)C=CCC#CO	1.406	1.346
CC(=O)OC=CC=C=O	CC(=O)OC=CC#CO	1.383	1.335
CC(=O)OC=CC=C=O	C=C(O)OC=CC#CO	2.503	2.483
CC(=O)OC=CC=C=O	C=C(O)OC=CC=C=O	1.137	1.164